Distorted molecules: calculated positions (pm) and forces (nN, ±0.014); atoms in the order of the SMILES, hydrogens last

**COC(=O)CC(=O)CF**

Energy above the relaxed shape: 114 zJ

| atom | x (pm) | y (pm) | z (pm) | Fx (nN) | Fy (nN) | Fz (nN) |
| --- | --- | --- | --- | --- | --- | --- |
| C1 | 116.8 | -149.4 | 218.4 | 3.299 | 0.786 | -1.353 |
| O2 | 2.7 | -87.4 | 167.2 | -3.052 | 1.644 | -1.658 |
| C3 | 20.2 | -2.5 | 56.4 | -4.833 | -4.168 | 7.994 |
| O4 | 125.2 | 10.4 | 14.4 | 8.599 | 2.040 | -4.983 |
| C5 | -104.4 | 62.4 | 17.9 | -2.185 | 3.334 | 2.228 |
| C6 | -83.0 | 140.1 | -105.9 | 0.418 | 1.269 | -4.963 |
| O7 | -98.7 | 260.1 | -123.2 | 0.119 | -1.992 | 1.401 |
| C8 | -37.2 | 58.6 | -232.7 | 1.120 | -1.000 | 2.110 |
| F9 | -63.2 | -80.3 | -211.6 | 0.386 | 2.174 | -0.618 |
| H10 | 84.8 | -210.8 | 301.2 | 0.120 | 0.196 | 0.344 |
| H11 | 166.4 | -211.9 | 141.3 | -0.660 | 0.217 | 0.613 |
| H12 | 194.9 | -71.9 | 243.8 | -1.417 | -1.359 | 0.322 |
| H13 | -147.0 | 132.5 | 97.7 | 1.488 | -1.578 | -1.402 |
| H14 | -177.3 | -13.5 | 5.6 | -1.260 | -1.152 | -0.634 |
| H15 | 70.9 | 72.5 | -253.0 | -0.749 | -0.392 | 0.993 |
| H16 | -84.6 | 93.9 | -322.0 | -1.385 | -0.021 | -0.392 |

**C=CC/C(Cl)=N/O**

Energy above the relaxed shape: 511 zJ

| atom | x (pm) | y (pm) | z (pm) | Fx (nN) | Fy (nN) | Fz (nN) |
| --- | --- | --- | --- | --- | --- | --- |
| C1 | -49.6 | 229.8 | 47.4 | -0.309 | 8.978 | 2.413 |
| C2 | -52.5 | 104.0 | 66.7 | 0.890 | -3.969 | -5.369 |
| C3 | -64.4 | -3.5 | -39.8 | -1.332 | -0.302 | 0.895 |
| C4 | 50.8 | -102.0 | -60.8 | -3.860 | 34.947 | -9.676 |
| Cl5 | 200.8 | -9.3 | -103.0 | -0.475 | -0.527 | -1.133 |
| N6 | 56.2 | -200.1 | -13.5 | -6.229 | -23.874 | 11.667 |
| O7 | 162.3 | -260.8 | -38.3 | 9.493 | -9.247 | 0.341 |
| H8 | -71.8 | 273.1 | -46.4 | 0.578 | 0.549 | -1.804 |
| H9 | -40.6 | 313.4 | 132.2 | -0.457 | -3.693 | -2.720 |
| H10 | -55.3 | 70.6 | 158.5 | 0.636 | -2.959 | 7.582 |
| H11 | -92.0 | 46.5 | -129.6 | 0.062 | 0.219 | -1.606 |
| H12 | -151.1 | -62.5 | -8.2 | 0.166 | -0.371 | -0.412 |
| H13 | 147.4 | -350.4 | -5.1 | 0.838 | 0.246 | -0.180 |